# Vibrations, computed (isolated molecules, harmonic)

## CO/C(CCF)=N/CCC(C)=O, C8H14FNO2

Frequencies (harmonic, cm-1): 32, 38, 52, 70, 102, 111, 133, 166, 189, 229, 244, 276, 308, 354, 367, 450, 475, 498, 613, 627, 693, 768, 798, 827, 880, 961, 972, 1023, 1039, 1060, 1078, 1097, 1112, 1134, 1185, 1200, 1225, 1232, 1241, 1278, 1292, 1324, 1347, 1381, 1398, 1414, 1435, 1451, 1473, 1477, 1485, 1490, 1491, 1506, 1509, 1538, 1738, 1774, 3030, 3038, 3042, 3054, 3074, 3078, 3088, 3094, 3112, 3131, 3131, 3152, 3164, 3167
Zero-point energy: 137.3 kcal/mol
Entropy at 298.15 K (vibrations below 60 cm^-1 counted as 60): 497.0 J/(mol K)
Rotational constants (GHz): 1.011, 0.598, 0.461

## CO/C(CCF)=N/CCN, C6H13FN2O

Frequencies (harmonic, cm-1): 58, 76, 90, 115, 157, 176, 209, 237, 249, 303, 318, 384, 429, 511, 519, 601, 650, 766, 866, 880, 903, 914, 985, 1030, 1077, 1090, 1120, 1124, 1138, 1185, 1190, 1230, 1243, 1264, 1280, 1323, 1348, 1379, 1387, 1426, 1432, 1464, 1478, 1489, 1508, 1509, 1519, 1520, 1669, 1741, 2998, 3030, 3054, 3057, 3078, 3080, 3084, 3136, 3138, 3154, 3166, 3503, 3588
Zero-point energy: 125.3 kcal/mol
Entropy at 298.15 K (vibrations below 60 cm^-1 counted as 60): 440.0 J/(mol K)
Rotational constants (GHz): 1.430, 1.098, 0.759